Electron affinities of radicals (computed, gas phase, 298.15 K, ±0.5 kcal/mol)

radical: anion; electron affinity (kcal/mol)
- [CH2]C(=O)Oc1ccc(F)cn1: [CH2-]C(=O)Oc1ccc(F)cn1; 55.2
- [NH]c1cnccc1C=O: [NH-]c1cnccc1C=O; 60.7